Tautomers (calculated, gas phase, 298.15 K, ±3 kJ/mol)

tautomer A             tautomer B             ΔH (A to B) (kJ/mol)  ΔG (A to B) (kJ/mol)  B at equilibrium (%)
CC(O)C(=O)OCCc1ccccc1  C=C(O)C(O)OCCc1ccccc1  107                   109                   <1
CC(O)C(=O)OCCc1ccccc1  CC(=O)C(O)OCCc1ccccc1  54                    52                    <1
CC(O)C(=O)OCCc1ccccc1  CC(O)=C(O)OCCc1ccccc1  106                   106                   <1